Electron affinities of radicals, calculated (gas phase, 298.15 K, ±0.02 eV)

{"radical": "CCc1cccc(NC(=O)[CH]O)c1", "anion": "CCc1cccc(NC(=O)[CH-]O)c1", "electron_affinity_ev": 1.398}
{"radical": "CC([CH]C(N)=O)CS", "anion": "CC([CH-]C(N)=O)CS", "electron_affinity_ev": 1.789}
{"radical": "c1ccc(C[N]c2ccccc2)cc1", "anion": "c1ccc(C[N-]c2ccccc2)cc1", "electron_affinity_ev": 1.847}
{"radical": "CC(C[S])CC(N)=O", "anion": "CC(C[S-])CC(N)=O", "electron_affinity_ev": 2.667}
{"radical": "CCc1cccc(NC(=O)C[O])c1", "anion": "CCc1cccc(NC(=O)C[O-])c1", "electron_affinity_ev": 2.933}
{"radical": "CC(CS)CC([NH])=O", "anion": "CC(CS)CC([NH-])=O", "electron_affinity_ev": 3.016}
{"radical": "CCc1cccc([N]C(=O)CO)c1", "anion": "CCc1cccc([N-]C(=O)CO)c1", "electron_affinity_ev": 3.017}